Computed bond dissociation enthalpies (gas phase, 298.15 K, ±0.5 kcal/mol)

**C=C(C)C1OC1C**

bond  radicals formed                          bond dissociation enthalpy (kcal/mol)
C-H   [CH]=C(C)C1OC1C + [H] (hydrogen atom)    113.0
C-C   C=[C]C + CC1[CH]O1                       105.0
C-H   C=C(C)C1O[C]1C + [H] (hydrogen atom)     102.3
C-C   C=[C]C1OC1C + [CH3] (methyl radical)     100.3
C-H   [CH2]C1OC1C(=C)C + [H] (hydrogen atom)   99.2
C-C   C=C(C)C1[CH]O1 + [CH3] (methyl radical)  97.7
C-H   C=C(C)[C]1OC1C + [H] (hydrogen atom)     94.3
C-H   [CH2]C(=C)C1OC1C + [H] (hydrogen atom)   88.2

**c1ccc(CC2CCCCC2)cc1 (benzylcyclohexane)**

bond  radicals formed                               bond dissociation enthalpy (kcal/mol)
C-H   [c]1ccc(CC2CCCCC2)cc1 + [H] (hydrogen atom)   112.8
C-H   [c]1ccccc1CC1CCCCC1 + [H] (hydrogen atom)     112.5
C-H   [c]1cccc(CC2CCCCC2)c1 + [H] (hydrogen atom)   112.4
C-C   [c]1ccccc1 (phenyl radical) + [CH2]C1CCCCC1   103.3
C-H   [CH]1CCCCC1Cc1ccccc1 + [H] (hydrogen atom)    99.3
C-H   [CH]1CCC(Cc2ccccc2)CC1 + [H] (hydrogen atom)  99.0
C-H   [CH]1CCCC(Cc2ccccc2)C1 + [H] (hydrogen atom)  98.9
C-H   c1ccc(C[C]2CCCCC2)cc1 + [H] (hydrogen atom)   97.4
C-H   [CH](c1ccccc1)C1CCCCC1 + [H] (hydrogen atom)  88.4
C-C   [CH2]c1ccccc1 (benzyl radical) + [CH]1CCCCC1  77.4